## Calculated bond dissociation enthalpy by substituent (isolated molecules, 298.15 K, machine-learned potential, ±3 kJ/mol)

| substituent | molecule | product | bond dissociation enthalpy (kJ/mol) |
| --- | --- | --- | --- |
| tert-butyl | CC(C)(C)c1ccc(-c2ccccc2)cc1 | CC(C)(C)c1c[c]c(-c2ccccc2)cc1 + [H] | 469.3 |
| vinyl | C=Cc1ccc(-c2ccccc2)cc1 | C=Cc1c[c]c(-c2ccccc2)cc1 + [H] | 470.3 |
| phenyl | c1ccc(-c2ccc(-c3ccccc3)cc2)cc1 | [c]1cc(-c2ccccc2)ccc1-c1ccccc1 + [H] | 470.5 |
| acetyl | CC(=O)c1ccc(-c2ccccc2)cc1 | CC(=O)c1c[c]c(-c2ccccc2)cc1 + [H] | 470.6 |
| methylperoxy | COOc1ccc(-c2ccccc2)cc1 | COOc1c[c]c(-c2ccccc2)cc1 + [H] | 471.1 |
| dimethoxyphosphoryl | COP(=O)(OC)c1ccc(-c2ccccc2)cc1 | COP(=O)(OC)c1c[c]c(-c2ccccc2)cc1 + [H] | 471.8 |
| trifluoromethyl | (4-(trifluoromethyl)phenyl)benzene (FC(F)(F)c1ccc(-c2ccccc2)cc1) | FC(F)(F)c1c[c]c(-c2ccccc2)cc1 + [H] | 473.4 |
| cyano | (4-cyanophenyl)benzene (N#Cc1ccc(-c2ccccc2)cc1) | N#Cc1c[c]c(-c2ccccc2)cc1 + [H] | 473.5 |

| substituent | molecule | product | bond dissociation enthalpy (kJ/mol) |
| --- | --- | --- | --- |
| amino | NC(Cc1ccccc1)NC(=O)c1ccccc1 | N[C](Cc1ccccc1)NC(=O)c1ccccc1 + [H] | 379.2 |
| mercapto | O=C(NC(S)Cc1ccccc1)c1ccccc1 | O=C(N[C](S)Cc1ccccc1)c1ccccc1 + [H] | 380.0 |
| hydroxy | O=C(NC(O)Cc1ccccc1)c1ccccc1 | O=C(N[C](O)Cc1ccccc1)c1ccccc1 + [H] | 385.1 |
| H | O=C(NCCc1ccccc1)c1ccccc1 | O=C(N[CH]Cc1ccccc1)c1ccccc1 + [H] | 388.9 |
| methyl | CC(Cc1ccccc1)NC(=O)c1ccccc1 | C[C](Cc1ccccc1)NC(=O)c1ccccc1 + [H] | 394.0 |
| chloro | O=C(NC(Cl)Cc1ccccc1)c1ccccc1 | O=C(N[C](Cl)Cc1ccccc1)c1ccccc1 + [H] | 399.1 |
| bromo | O=C(NC(Br)Cc1ccccc1)c1ccccc1 | O=C(N[C](Br)Cc1ccccc1)c1ccccc1 + [H] | 403.8 |
| fluoro | O=C(NC(F)Cc1ccccc1)c1ccccc1 | O=C(N[C](F)Cc1ccccc1)c1ccccc1 + [H] | 412.9 |

| substituent | molecule | product | bond dissociation enthalpy (kJ/mol) |
| --- | --- | --- | --- |
| methylthio | CSc1cccc(NC(=O)CCO)c1 | CSc1[c]c(NC(=O)CCO)ccc1 + [H] | 469.1 |
| acetyl | CC(=O)c1cccc(NC(=O)CCO)c1 | CC(=O)c1[c]c(NC(=O)CCO)ccc1 + [H] | 470.5 |
| ethyl | CCc1cccc(NC(=O)CCO)c1 | CCc1[c]c(NC(=O)CCO)ccc1 + [H] | 473.0 |
| acetoxy | CC(=O)Oc1cccc(NC(=O)CCO)c1 | CC(=O)Oc1[c]c(NC(=O)CCO)ccc1 + [H] | 473.4 |
| hydroxymethyl | O=C(CCO)Nc1cccc(CO)c1 | O=C(CCO)Nc1[c]c(CO)ccc1 + [H] | 474.5 |
| hydroxy | O=C(CCO)Nc1cccc(O)c1 | O=C(CCO)Nc1[c]c(O)ccc1 + [H] | 475.5 |
| cyano | N#Cc1cccc(NC(=O)CCO)c1 | N#Cc1[c]c(NC(=O)CCO)ccc1 + [H] | 481.0 |
| nitro | O=C(CCO)Nc1cccc([N+](=O)[O-])c1 | O=C(CCO)Nc1[c]c([N+](=O)[O-])ccc1 + [H] | 485.5 |